**Conformers, calculated (isolated molecules, atoms numbered as in the SMILES, hydrogens last, machine-learned potential, ±0.004 eV)**

**CC(C)(C)[C@H]1CCCC[C@@H]1CN**

| conformer | shape | ΔE (eV) |
| --- | --- | --- |
| 1 | C1-C2-C5-C6 -81°; C9-C10-C11-N12 -67°; C10-C11-N12-H34 61°; C2 on C5 equatorial; C11 on C10 equatorial | 0.000 |
| 2 | C1-C2-C5-C6 51°; C9-C10-C11-N12 60°; C10-C11-N12-H34 171° | 0.047 |
| 3 | C1-C2-C5-C6 169°; C9-C10-C11-N12 173°; C10-C11-N12-H34 178° | 0.059 |
| 4 | C1-C2-C5-C6 49°; C9-C10-C11-N12 169°; C10-C11-N12-H34 62° | 0.073 |
| 5 | C1-C2-C5-C6 46°; C9-C10-C11-N12 138°; C10-C11-N12-H34 -62°; C2 on C5 equatorial; C11 on C10 equatorial | 0.087 |

**CC(C)(C)[C@H]1CCCC[C@H]1CO**

| conformer | shape | ΔE (eV) |
| --- | --- | --- |
| 1 | C1-C2-C5-C6 74°; C9-C10-C11-O12 -52°; C10-C11-O12-H34 -175°; C2 on C5 equatorial; C11 on C10 axial | 0.000 |
| 2 | C1-C2-C5-C6 67°; C9-C10-C11-O12 70°; C10-C11-O12-H34 76°; C2 on C5 equatorial; C11 on C10 axial | 0.072 |
| 3 | C1-C2-C5-C6 -87°; C9-C10-C11-O12 -168°; C10-C11-O12-H34 -65°; C2 on C5 axial; C11 on C10 equatorial | 0.177 |
| 4 | C1-C2-C5-C6 36°; C9-C10-C11-O12 -61°; C10-C11-O12-H34 -62°; C2 on C5 axial; C11 on C10 equatorial | 0.194 |
| 5 | C1-C2-C5-C6 156°; C9-C10-C11-O12 51°; C10-C11-O12-H34 -69°; C2 on C5 axial; C11 on C10 equatorial | 0.224 |

**CC(C)(C)[C@H]1CCCC[C@@H]1CO**

| conformer | shape | ΔE (eV) |
| --- | --- | --- |
| 1 | C1-C2-C5-C6 -80°; C9-C10-C11-O12 -66°; C10-C11-O12-H34 -68°; C2 on C5 equatorial; C11 on C10 equatorial | 0.000 |
| 2 | C1-C2-C5-C6 38°; C9-C10-C11-O12 53°; C10-C11-O12-H34 172°; C2 on C5 equatorial; C11 on C10 equatorial | 0.040 |
| 3 | C1-C2-C5-C6 158°; C9-C10-C11-O12 55°; C10-C11-O12-H34 62°; C2 on C5 axial; C11 on C10 axial | 0.072 |
| 4 | C1-C2-C5-C6 45°; C9-C10-C11-O12 147°; C10-C11-O12-H34 -70°; C2 on C5 equatorial; C11 on C10 equatorial | 0.081 |
| 5 | C1-C2-C5-C6 67°; C9-C10-C11-O12 164°; C10-C11-O12-H34 72°; C2 on C5 axial; C11 on C10 axial | 0.110 |

**CC(C)(C)[C@H]1CCCC[C@H]1O**

| conformer | shape | ΔE (eV) |
| --- | --- | --- |
| 1 | C1-C2-C5-C6 -168°; C9-C10-O11-H31 -53°; C2 on C5 equatorial; O11 on C10 axial | 0.000 |
| 2 | C1-C2-C5-C6 75°; C9-C10-O11-H31 -170°; C2 on C5 equatorial; O11 on C10 axial | 0.041 |
| 3 | C1-C2-C5-C6 170°; C9-C10-O11-H31 -54° | 0.249 |
| 4 | C1-C2-C5-C6 -171°; C9-C10-O11-H31 50° | 0.275 |

**CC(C)(C)[C@H]1CCCC[C@@H]1O**

| conformer | shape | ΔE (eV) |
| --- | --- | --- |
| 1 | C1-C2-C5-C6 39°; C9-C10-O11-H31 48°; C2 on C5 equatorial; O11 on C10 equatorial | 0.000 |
| 2 | C1-C2-C5-C6 41°; C9-C10-O11-H31 -59°; C2 on C5 equatorial; O11 on C10 equatorial | 0.011 |
| 3 | C1-C2-C5-C6 -174°; C9-C10-O11-H31 54° | 0.223 |
| 4 | C1-C2-C5-C6 44°; C9-C10-O11-H31 49° | 0.248 |
| 5 | C1-C2-C5-C6 43°; C9-C10-O11-H31 163° | 0.279 |

**CC(C)(C)[C@H]1CCCC[C@H]1S**

| conformer | shape | ΔE (eV) |
| --- | --- | --- |
| 1 | C1-C2-C5-C6 -45°; C9-C10-S11-H31 -51°; C2 on C5 equatorial; S11 on C10 axial | 0.000 |
| 2 | C1-C2-C5-C6 31°; C9-C10-S11-H31 -172°; C2 on C5 axial; S11 on C10 equatorial | 0.276 |
| 3 | C1-C2-C5-C6 59°; C9-C10-S11-H31 -48° | 0.287 |
| 4 | C1-C2-C5-C6 72°; C9-C10-S11-H31 57° | 0.298 |
| 5 | C1-C2-C5-C6 74°; C9-C10-S11-H31 -75°; C2 on C5 axial; S11 on C10 equatorial | 0.332 |